## Bond dissociation enthalpies, calculated (gas phase, 298.15 K, from a machine-learned potential, ±0.5 kcal/mol)

### C=COC(C=C)COC

| bond | radicals formed | bond dissociation enthalpy (kcal/mol) |
| --- | --- | --- |
| C-O | [CH]=C + C=CC([O])COC | 99.8 |
| C-O | C=C[O] + C=C[CH]COC | 51.8 |
| C-C | C=CO[CH]COC + [CH]=C | 98.0 |
| C-C | C=C[CH]OC=C + [CH2]OC | 69.7 |
| C-O | [CH2]C(C=C)OC=C + C[O] | 86.1 |
| C-O | C=COC(C=C)C[O] + [CH3] | 83.5 |
| C-H | [CH]=COC(C=C)COC + [H] | 113.1 |
| C-H | C=[C]OC(C=C)COC + [H] | 109.0 |
| C-H | C=CO[C](C=C)COC + [H] | 84.0 |
| C-H | C=[C]C(COC)OC=C + [H] | 109.7 |
| C-H | [CH]=CC(COC)OC=C + [H] | 111.6 |
| C-H | C=COC([CH]OC)C=C + [H] | 95.5 |
| C-H | [CH2]OCC(C=C)OC=C + [H] | 96.9 |

### C=COC(C=C)N(C)C

| bond | radicals formed | bond dissociation enthalpy (kcal/mol) |
| --- | --- | --- |
| C-O | [CH]=C + C=CC([O])N(C)C | 100.6 |
| C-O | C=C[O] + C=C[CH]N(C)C | 49.2 |
| C-C | C=CO[CH]N(C)C + [CH]=C | 95.4 |
| C-N | C=C[CH]OC=C + C[N]C | 67.4 |
| C-N | C=COC(C=C)[N]C + [CH3] | 81.3 |
| C-H | [CH]=COC(C=C)N(C)C + [H] | 114.8 |
| C-H | C=[C]OC(C=C)N(C)C + [H] | 108.2 |
| C-H | C=CO[C](C=C)N(C)C + [H] | 81.8 |
| C-H | C=[C]C(OC=C)N(C)C + [H] | 109.6 |
| C-H | [CH]=CC(OC=C)N(C)C + [H] | 111.6 |
| C-H | [CH2]N(C)C(C=C)OC=C + [H] | 94.1 |

### C=COC(C=C)NC(C)=O

| bond | radicals formed | bond dissociation enthalpy (kcal/mol) |
| --- | --- | --- |
| C-O | [CH]=C + C=CC([O])NC(C)=O | 101.6 |
| C-O | C=C[O] + C=C[CH]NC(C)=O | 48.9 |
| C-C | C=CO[CH]NC(C)=O + [CH]=C | 97.1 |
| C-N | C=C[CH]OC=C + CC([NH])=O | 82.5 |
| C-N | C=COC([NH])C=C + C[C]=O | 97.6 |
| C-C | C=COC(C=C)N[C]=O + [CH3] | 89.0 |
| C-H | [CH]=COC(C=C)NC(C)=O + [H] | 114.4 |
| C-H | C=[C]OC(C=C)NC(C)=O + [H] | 110.0 |
| C-H | C=CO[C](C=C)NC(C)=O + [H] | 85.9 |
| C-H | C=[C]C(NC(C)=O)OC=C + [H] | 110.8 |
| C-H | [CH]=CC(NC(C)=O)OC=C + [H] | 111.8 |
| N-H | C=COC(C=C)[N]C(C)=O + [H] | 108.6 |
| C-H | [CH2]C(=O)NC(C=C)OC=C + [H] | 98.6 |

### C=COC(C=C)OC(C)=O

| bond | radicals formed | bond dissociation enthalpy (kcal/mol) |
| --- | --- | --- |
| C-O | [CH]=C + C=CC([O])OC(C)=O | 99.8 |
| C-O | C=C[O] + C=C[CH]OC(C)=O | 53.1 |
| C-C | C=CO[CH]OC(C)=O + [CH]=C | 101.1 |
| C-O | C=C[CH]OC=C + CC([O])=O | 75.7 |
| C-O | C=COC([O])C=C + C[C]=O | 98.3 |
| C-C | C=COC(C=C)O[C]=O + [CH3] | 94.4 |
| C-H | [CH]=COC(C=C)OC(C)=O + [H] | 113.9 |
| C-H | C=[C]OC(C=C)OC(C)=O + [H] | 110.0 |
| C-H | C=CO[C](C=C)OC(C)=O + [H] | 88.2 |
| C-H | C=[C]C(OC=C)OC(C)=O + [H] | 111.7 |
| C-H | [CH]=CC(OC=C)OC(C)=O + [H] | 112.1 |
| C-H | [CH2]C(=O)OC(C=C)OC=C + [H] | 98.7 |

### C=COC(C=C)OC(F)(F)F

| bond | radicals formed | bond dissociation enthalpy (kcal/mol) |
| --- | --- | --- |
| C-O | [CH]=C + C=CC([O])OC(F)(F)F | 98.9 |
| C-O | C=C[O] + C=C[CH]OC(F)(F)F | 52.5 |
| C-C | C=CO[CH]OC(F)(F)F + [CH]=C | 100.9 |
| C-O | C=C[CH]OC=C + [O]C(F)(F)F | 84.1 |
| C-O | C=COC([O])C=C + F[C](F)F | 101.7 |
| C-F | C=COC(C=C)O[C](F)F + [F] | 127.6 |
| C-H | [CH]=COC(C=C)OC(F)(F)F + [H] | 113.6 |
| C-H | C=[C]OC(C=C)OC(F)(F)F + [H] | 109.5 |
| C-H | C=CO[C](C=C)OC(F)(F)F + [H] | 86.9 |
| C-H | C=[C]C(OC=C)OC(F)(F)F + [H] | 111.5 |
| C-H | [CH]=CC(OC=C)OC(F)(F)F + [H] | 112.0 |

### C=COC(C=C)Oc1ccccc1

| bond | radicals formed | bond dissociation enthalpy (kcal/mol) |
| --- | --- | --- |
| C-O | [CH]=C + C=CC([O])Oc1ccccc1 | 99.9 |
| C-O | C=C[O] + C=C[CH]Oc1ccccc1 | 52.6 |
| C-C | C=CO[CH]Oc1ccccc1 + [CH]=C | 99.6 |
| C-O | C=C[CH]OC=C + [O]c1ccccc1 | 54.8 |
| C-O | C=COC([O])C=C + [c]1ccccc1 | 101.0 |
| C-H | [CH]=COC(C=C)Oc1ccccc1 + [H] | 112.8 |
| C-H | C=[C]OC(C=C)Oc1ccccc1 + [H] | 109.7 |
| C-H | C=CO[C](C=C)Oc1ccccc1 + [H] | 84.7 |
| C-H | C=[C]C(OC=C)Oc1ccccc1 + [H] | 110.8 |
| C-H | [CH]=CC(OC=C)Oc1ccccc1 + [H] | 111.9 |
| C-H | C=COC(C=C)Oc1[c]cccc1 + [H] | 113.6 |
| C-H | C=COC(C=C)Oc1c[c]ccc1 + [H] | 112.7 |
| C-H | C=COC(C=C)Oc1cc[c]cc1 + [H] | 113.6 |